Geometry and vibrations, computed (isolated molecules, Å, at the energy minimum):

**CCO[C@@H]1CCC[C@@](OCC)([C@@H](CCC2CCCCC2)NO)C1, C19H37NO3**

60
CCO[C@@H]1CCC[C@@](OCC)([C@@H](CCC2CCCCC2)NO)C1 C19H37NO3
H 1.0939 1.4308 -0.0242
H 0.0310 2.7500 2.4932
H 4.9434 0.4898 5.3571
H 5.2139 -0.9635 4.3923
C -1.1895 0.0189 -1.6378
H -0.5762 1.9422 0.1869
C 2.1400 2.2748 2.3114
C 0.9561 0.0822 2.6136
C 2.2987 0.7517 2.3872
C -3.2067 0.1061 3.3458
C 4.4883 0.7187 3.2731
H -0.2177 -1.7964 1.2010
H -3.7006 -0.6356 3.9718
C 0.7833 2.6622 1.7087
C -0.0792 -0.9417 0.5352
H -3.8796 0.3817 2.5357
H 0.8483 3.6358 1.2237
H -1.1612 -2.0063 -0.9219
C 5.2996 0.1212 4.3971
H 2.0085 -2.8722 -0.2064
N 1.2538 -1.1439 -0.0370
C -2.0446 -0.9028 -5.8319
C -1.7027 -2.0511 -4.8887
H -3.8606 -0.2931 -4.8614
H -1.6808 0.9382 -1.3145
C 0.3106 1.6053 0.7177
H 1.3529 -0.5283 -0.8381
H 0.5260 0.5086 3.5227
H 6.3500 0.3894 4.2904
H -1.2847 1.1656 -4.1210
O -1.3550 0.5491 1.9572
H -1.0626 -2.7776 -5.3918
H -2.1640 -0.9265 0.0221
H -2.1182 -1.3623 2.2160
H 2.2338 2.6722 3.3241
H 4.5934 1.8088 3.2656
H -3.0080 0.9932 3.9440
H -2.8194 -0.9767 -2.6064
H 1.1238 -0.9797 2.7916
H 2.9489 2.7046 1.7182
H 4.8366 0.3462 2.3016
H -0.7729 -2.3654 -2.9613
H -0.0704 -1.0629 -3.9004
C -1.0207 -1.5361 -3.6257
H -1.2328 -0.7124 3.5984
H -2.6222 -2.5764 -4.6129
C -2.8944 0.1477 -5.1255
C -2.2131 0.6466 -3.8553
H -2.5623 -1.2773 -6.7163
C -1.9181 -0.4506 2.7880
C -1.8764 -0.4972 -2.9014
H -3.1012 0.9833 -5.7963
O 1.2692 -2.4508 -0.6497
C -1.2084 -1.0019 -0.4985
H -1.1164 -0.4385 -6.1796
H -0.1653 0.3000 -1.9081
H 2.7295 0.3702 1.4552
H -2.8471 1.3762 -3.3462
C -0.0373 0.3038 1.4503
O 3.1368 0.3524 3.4614

Vibrational wavenumbers, cm⁻¹: 12, 20, 37, 41, 48, 62, 70, 87, 97, 112, 116, 129, 153, 166, 180, 191, 214, 238, 245, 250, 252, 283, 296, 302, 319, 326, 336, 352, 354, 375, 386, 433, 445, 446, 450, 475, 508, 538, 564, 590, 611, 687, 732, 772, 797, 809, 813, 823, 825, 832, 860, 876, 890, 897, 906, 918, 931, 939, 949, 964, 972, 987, 990, 1011, 1032, 1054, 1056, 1073, 1081, 1084, 1090, 1102, 1115, 1127, 1129, 1136, 1142, 1147, 1152, 1167, 1174, 1182, 1188, 1190, 1198, 1209, 1216, 1232, 1240, 1273, 1292, 1293, 1296, 1301, 1307, 1311, 1313, 1322, 1326, 1334, 1347, 1353, 1355, 1368, 1374, 1379, 1385, 1388, 1388, 1391, 1394, 1396, 1398, 1403, 1406, 1414, 1419, 1432, 1446, 1474, 1483, 1485, 1488, 1489, 1491, 1492, 1492, 1494, 1496, 1498, 1501, 1508, 1509, 1510, 1515, 1534, 1538, 2981, 2981, 2998, 3001, 3006, 3010, 3012, 3014, 3018, 3020, 3021, 3034, 3040, 3040, 3046, 3047, 3048, 3050, 3054, 3057, 3058, 3066, 3071, 3072, 3076, 3078, 3078, 3098, 3099, 3103, 3126, 3127, 3128, 3132, 3134, 3476, 3832
Zero-point energy: 14.992 eV
Entropy at 298.15 K (vibrations below 60 cm^-1 counted as 60): 711.3 J/(mol K)
Rotational constants (GHz): 0.395, 0.114, 0.103

**CCO[C@@H]1CCC[C@](OCC)([C@@H](CCC2CCCCC2)NO)C1, C19H37NO3**

60
CCO[C@@H]1CCC[C@](OCC)([C@@H](CCC2CCCCC2)NO)C1 C19H37NO3
C 0.6528 -3.0103 1.7702
H -2.0868 -0.4936 0.5016
C 0.8793 0.5271 -0.9264
C -2.3275 -2.6442 -1.0043
H 1.5296 -2.6684 -0.1861
C -1.4960 -1.7880 2.1444
H -3.8047 -3.9347 -1.8716
H 0.6372 0.8808 0.0739
C -1.1750 -0.8852 0.9567
H 3.4321 1.7904 -1.1780
C 3.1145 2.5244 -1.9249
H 1.5574 -1.2726 0.8862
H -3.9082 0.7531 4.0209
H 4.4047 5.3452 -0.3831
C -3.6235 -1.0219 2.8480
C -0.2166 -2.2819 2.7891
H 1.9190 0.1929 -0.8958
H 1.3729 3.6134 -2.4692
H -5.3708 -0.2170 3.8003
O -2.2402 -1.0874 3.1291
H -4.0294 -2.0379 2.7703
H 2.0045 5.5206 -0.9505
H 0.1398 -3.9116 1.4320
N 0.7235 -1.4350 -2.3101
H 1.1559 -0.7754 -2.9455
H 3.2486 2.0591 -2.9048
C 0.0027 -0.6752 -1.2846
O -0.2054 -2.1098 -3.1741
H -3.8014 -0.5216 1.8894
H -4.1096 -0.7536 4.9193
O -0.9844 -2.7854 -0.5672
C -0.3170 -1.6007 -0.0906
C -2.7615 -3.9795 -1.5616
H -2.1628 -4.2566 -2.4282
C 3.7946 4.4431 -0.4481
H -2.9760 -2.3668 -0.1684
H 4.1387 3.7694 0.3429
C 1.4542 3.5328 -0.3460
H 1.5858 -3.3280 2.2373
H -0.3259 2.0225 -1.8684
H -2.4065 -1.8705 -1.7706
H 3.7372 4.4689 -2.5969
H 2.1903 5.2299 0.7705
H -0.2501 -2.9770 -2.7613
C 2.3254 4.7782 -0.2135
C 3.9942 3.7648 -1.7997
H -0.6270 -0.0287 1.3512
H 0.3166 -1.4168 3.1945
H -2.0775 -2.6553 1.8073
H 0.4013 3.7843 -0.1959
H 0.8532 1.3051 -2.9411
H -0.9448 -0.3062 -1.6970
H -2.6548 -4.7573 -0.8075
H 5.0435 3.4995 -1.9373
C 0.7100 1.6745 -1.9203
C 1.6413 2.8689 -1.7095
H 1.7286 2.8262 0.4434
C -4.2954 -0.2625 3.9661
H -0.4672 -2.9309 3.6284
C 0.9566 -2.1274 0.5654

Vibrational wavenumbers, cm⁻¹: 10, 30, 38, 51, 52, 62, 72, 82, 95, 108, 132, 148, 164, 172, 201, 218, 233, 241, 242, 252, 267, 268, 286, 302, 315, 328, 349, 363, 374, 391, 407, 412, 447, 450, 470, 482, 510, 538, 542, 565, 641, 686, 749, 760, 790, 802, 822, 824, 831, 858, 861, 867, 884, 891, 901, 913, 922, 928, 952, 956, 980, 987, 1004, 1015, 1025, 1044, 1052, 1065, 1067, 1086, 1093, 1098, 1103, 1110, 1121, 1126, 1139, 1144, 1152, 1154, 1163, 1172, 1185, 1187, 1193, 1209, 1232, 1249, 1251, 1267, 1285, 1294, 1295, 1300, 1303, 1308, 1318, 1325, 1326, 1338, 1342, 1347, 1357, 1360, 1374, 1381, 1384, 1385, 1387, 1394, 1398, 1400, 1401, 1406, 1411, 1413, 1424, 1434, 1444, 1482, 1486, 1486, 1489, 1490, 1492, 1493, 1494, 1496, 1497, 1502, 1504, 1508, 1510, 1511, 1528, 1533, 1538, 2980, 2987, 2991, 2994, 3009, 3012, 3014, 3015, 3017, 3017, 3018, 3022, 3028, 3039, 3043, 3044, 3048, 3048, 3049, 3052, 3059, 3064, 3066, 3074, 3074, 3080, 3087, 3093, 3096, 3110, 3117, 3122, 3128, 3129, 3134, 3516, 3808
Zero-point energy: 14.998 eV
Entropy at 298.15 K (vibrations below 60 cm^-1 counted as 60): 705.9 J/(mol K)
Rotational constants (GHz): 0.313, 0.131, 0.108

**O/N=C/c1cc(Oc2nnon2)c(F)nn1, C6H3FN6O3**

19
O/N=C/c1cc(Oc2nnon2)c(F)nn1 C6H3FN6O3
C -0.6975 -0.5630 -0.1123
O 2.3880 3.7527 -1.7637
N -0.2981 -4.7689 1.0811
H 0.6026 3.7967 -0.1808
O 0.0996 -3.8737 2.0608
F -2.5180 -1.0289 1.2876
C -0.0468 1.6988 -0.1406
N -1.8022 1.0887 1.2171
N -0.6119 -4.1212 0.0509
C 0.7893 2.8116 -0.5940
C -0.4163 -2.7992 0.3566
C -1.6684 -0.1375 0.8070
N 0.0202 -2.6085 1.5618
H 0.9078 0.1526 -1.3346
H 3.0373 3.4595 -2.4075
N 1.7038 2.5870 -1.4550
O -0.6494 -1.8642 -0.5650
C 0.1395 0.3862 -0.6134
N -0.9797 2.0315 0.7440

Vibrational wavenumbers, cm⁻¹: 31, 49, 70, 88, 123, 151, 181, 256, 274, 323, 359, 368, 410, 434, 444, 477, 548, 624, 635, 646, 667, 736, 745, 754, 785, 812, 842, 936, 942, 964, 1006, 1022, 1050, 1108, 1171, 1176, 1241, 1269, 1312, 1341, 1412, 1458, 1485, 1496, 1596, 1620, 1652, 1680, 3165, 3227, 3834
Zero-point energy: 3.037 eV
Entropy at 298.15 K (vibrations below 60 cm^-1 counted as 60): 477.7 J/(mol K)
Rotational constants (GHz): 1.156, 0.273, 0.238

**O/N=C\c1cc(Oc2nnon2)c(F)nn1, C6H3FN6O3**

19
O/N=C\c1cc(Oc2nnon2)c(F)nn1 C6H3FN6O3
C 0.1296 1.7680 0.5286
H 0.6904 -1.4743 -0.1296
F 0.1535 2.9573 -0.0441
H 0.7228 -4.2065 1.1033
O 0.8394 0.7479 -1.5527
N -1.3397 1.3895 -2.1560
C 0.4476 0.6426 -0.2340
N -0.1862 1.7266 1.7935
O 0.6054 -3.2538 1.0897
N -0.2072 0.5546 2.4210
N 0.2791 1.5413 -3.6814
C 0.0995 -0.5667 1.7605
C 0.0217 -1.7453 2.6355
N 0.2342 -2.9859 2.4069
H -0.2664 -1.5289 3.6545
C -0.0785 1.2161 -2.3984
O -1.8165 1.8587 -3.3430
N -0.7723 1.9279 -4.2507
C 0.4435 -0.5689 0.3962

Vibrational wavenumbers, cm⁻¹: 27, 38, 52, 84, 127, 164, 197, 260, 288, 341, 358, 368, 438, 456, 458, 531, 556, 634, 645, 676, 711, 741, 746, 757, 789, 816, 845, 922, 937, 944, 946, 1008, 1050, 1108, 1164, 1183, 1233, 1288, 1336, 1342, 1394, 1430, 1469, 1489, 1601, 1619, 1639, 1697, 3206, 3270, 3839
Zero-point energy: 3.051 eV
Entropy at 298.15 K (vibrations below 60 cm^-1 counted as 60): 474.4 J/(mol K)
Rotational constants (GHz): 1.057, 0.312, 0.262

**NC(=O)c1ccc(F)cc1CCO, C9H10FNO2**

23
NC(=O)c1ccc(F)cc1CCO C9H10FNO2
C 0.7811 0.0028 0.3375
C -0.3244 0.4195 -0.4193
H 1.6330 0.0252 3.5507
H -2.7545 -0.7235 -1.1874
C 2.0250 -0.1722 -0.2756
O -0.2865 -0.8666 2.3038
F 1.2444 0.7226 -3.6661
C -1.7042 0.5978 0.1524
H 2.8618 -0.5240 0.3116
C 1.1007 0.4810 -2.3558
H 2.3641 0.8095 2.1945
C -2.5934 -0.6190 -0.1129
H -2.1731 1.4670 -0.3127
H -1.5242 -1.6438 1.1369
O -2.0303 -1.8285 0.3326
C 0.6593 -0.2758 1.8005
H -0.9620 1.0063 -2.3932
H -3.5682 -0.4408 0.3539
C 2.1988 0.0550 -1.6319
H -1.6586 0.7817 1.2236
N 1.7016 0.1517 2.5570
C -0.1392 0.6687 -1.7785
H 3.1487 -0.0947 -2.1213

Vibrational wavenumbers, cm⁻¹: 68, 83, 90, 147, 168, 206, 241, 269, 323, 331, 349, 418, 445, 472, 535, 550, 584, 589, 612, 639, 716, 726, 743, 794, 843, 873, 900, 936, 973, 992, 1067, 1098, 1112, 1125, 1155, 1178, 1200, 1266, 1274, 1308, 1324, 1370, 1389, 1394, 1452, 1473, 1497, 1525, 1540, 1624, 1634, 1658, 1733, 3000, 3053, 3061, 3120, 3192, 3198, 3224, 3604, 3671, 3744
Zero-point energy: 4.952 eV
Entropy at 298.15 K (vibrations below 60 cm^-1 counted as 60): 446.4 J/(mol K)
Rotational constants (GHz): 1.074, 0.654, 0.451

**N[C@@H](C(=O)OCS)C(F)(F)F, C4H6F3NO2S**

17
N[C@@H](C(=O)OCS)C(F)(F)F C4H6F3NO2S
H 0.8607 0.6525 1.5119
H 2.4197 1.9374 0.0727
C -2.3482 -0.9866 0.1240
H 1.3725 1.6819 -1.1746
F 1.5754 -1.7314 0.9273
H -2.1968 -1.3889 -0.8720
N 1.4583 1.7455 -0.1688
H -2.6971 -1.7556 0.8032
O -1.0864 -0.5610 0.6608
F 3.1773 -0.2968 0.7888
C -0.3288 0.1406 -0.1855
C 1.0030 0.5230 0.4396
S -3.5946 0.3032 0.0971
O -0.6407 0.4312 -1.3095
C 1.9857 -0.6383 0.2839
F 2.1735 -0.9640 -0.9961
H -3.1335 0.9074 -1.0028

Vibrational wavenumbers, cm⁻¹: 30, 55, 63, 114, 146, 214, 246, 283, 287, 335, 340, 373, 428, 486, 533, 561, 667, 705, 732, 790, 816, 830, 904, 928, 986, 1085, 1146, 1171, 1215, 1218, 1262, 1303, 1316, 1364, 1380, 1434, 1472, 1648, 1805, 2715, 3098, 3111, 3186, 3522, 3618
Zero-point energy: 3.095 eV
Entropy at 298.15 K (vibrations below 60 cm^-1 counted as 60): 447.7 J/(mol K)
Rotational constants (GHz): 2.102, 0.487, 0.449